Geometry, calculated (gas phase, Å, at the energy minimum)

C[S@](=O)c1cc([SiH3])n[nH]1, C4H8N2OSSi:

Rotational constants (GHz): 3.523, 0.576, 0.525

17
C4H8N2OSSi
C 2.350 0.048 -1.849
S 0.729 -0.536 -2.355
O 0.171 0.479 -3.282
C -0.090 -0.212 -0.816
C -0.072 -0.758 0.450
C -1.040 -0.015 1.170
Si -1.571 -0.183 2.945
N -1.610 0.909 0.379
N -1.017 0.766 -0.810
H 2.264 1.086 -1.539
H 3.002 -0.047 -2.714
H 2.707 -0.579 -1.033
H 0.538 -1.568 0.808
H -2.999 -0.539 3.027
H -1.338 1.074 3.677
H -0.762 -1.259 3.550
H -1.263 1.332 -1.606

C[S@](=O)c1cc[nH]n1, C4H6N2OS:

Rotational constants (GHz): 4.045, 1.284, 1.067

14
C4H6N2OS
C -0.987 -1.514 -1.538
S -1.758 -0.427 -0.333
O -2.277 0.751 -1.065
C -0.239 0.113 0.418
C 0.204 1.446 0.476
C 1.376 1.368 1.194
N 1.552 0.065 1.509
N 0.572 -0.729 1.049
H -0.332 -0.917 -2.168
H -0.430 -2.279 -1.000
H -1.789 -1.957 -2.123
H -0.276 2.307 0.051
H 2.081 2.121 1.497
H 2.303 -0.346 2.032

CSc1cc(-c2ccc(Cl)cc2)[nH]n1, C10H9ClN2S:

Rotational constants (GHz): 2.736, 0.181, 0.172

23
C10H9ClN2S
C 0.531 4.610 -1.839
S 1.247 3.060 -2.406
C 0.575 1.974 -1.217
C 0.782 0.577 -1.175
C 0.050 0.146 -0.088
C -0.145 -1.188 0.477
C -1.333 -1.531 1.128
C -1.508 -2.799 1.667
C -0.490 -3.734 1.545
Cl -0.703 -5.317 2.208
C 0.696 -3.419 0.894
C 0.864 -2.147 0.367
N -0.533 1.253 0.431
N -0.216 2.387 -0.232
H 0.879 4.848 -0.839
H -0.553 4.549 -1.846
H 0.867 5.369 -2.542
H 1.350 -0.026 -1.860
H -2.142 -0.817 1.191
H -2.428 -3.066 2.164
H 1.477 -4.160 0.811
H 1.792 -1.890 -0.123
H -1.057 1.322 1.284

CSc1cc(C(N)=O)n[nH]1, C5H7N3OS:

Rotational constants (GHz): 2.966, 0.611, 0.509

17
C5H7N3OS
C 1.815 2.662 -0.836
S 2.601 1.051 -0.687
C 1.201 0.106 -0.262
C -0.097 0.437 0.067
C -0.719 -0.803 0.309
C -2.134 -1.010 0.704
N -2.493 -2.304 0.862
O -2.891 -0.069 0.860
N 0.114 -1.826 0.149
N 1.276 -1.249 -0.201
H 1.407 2.978 0.120
H 2.598 3.350 -1.140
H 1.036 2.636 -1.593
H -0.551 1.407 0.133
H -3.427 -2.510 1.160
H -1.812 -3.033 0.751
H 2.075 -1.824 -0.397

CSc1cc(C)n[nH]1, C5H8N2S:

Rotational constants (GHz): 4.363, 1.048, 0.854

16
C5H8N2S
C 1.069 -1.087 -2.552
S -0.681 -1.260 -2.176
C -0.703 -0.464 -0.625
C 0.285 0.098 0.157
C -0.392 0.585 1.301
C 0.187 1.289 2.480
N -1.694 0.343 1.234
N -1.861 -0.297 0.053
H 1.213 -1.527 -3.534
H 1.672 -1.622 -1.823
H 1.349 -0.037 -2.580
H 1.337 0.153 -0.058
H 0.913 0.659 2.994
H 0.694 2.205 2.179
H -0.607 1.544 3.177
H -2.781 -0.582 -0.226